# Tautomers (calculated, isolated molecules, 298.15 K, from a machine-learned potential, ±0.4 kcal/mol)

{"tautomer_a": "COC(=O)CC(O)=CCO", "tautomer_b": "COC(=O)CC(=O)CCO", "delta_h_a_to_b_kcal_per_mol": -9.4, "delta_g_a_to_b_kcal_per_mol": -9.6, "b_at_equilibrium": ">99"}
{"tautomer_a": "COC(=O)C=C(O)CCO", "tautomer_b": "COC(=O)CC(=O)CCO", "delta_h_a_to_b_kcal_per_mol": 0.1, "delta_g_a_to_b_kcal_per_mol": -0.4, "b_at_equilibrium": 66}
{"tautomer_a": "COC(O)=CC(=O)CCO", "tautomer_b": "COC(=O)CC(=O)CCO", "delta_h_a_to_b_kcal_per_mol": -5.4, "delta_g_a_to_b_kcal_per_mol": -6.6, "b_at_equilibrium": ">99"}
{"tautomer_a": "COC(O)=CC(O)=CCO", "tautomer_b": "COC(=O)CC(=O)CCO", "delta_h_a_to_b_kcal_per_mol": -31.4, "delta_g_a_to_b_kcal_per_mol": -31.2, "b_at_equilibrium": ">99"}
{"tautomer_a": "COC(O)=CC(=O)CF", "tautomer_b": "COC(=O)CC(=O)CF", "delta_h_a_to_b_kcal_per_mol": -6.5, "delta_g_a_to_b_kcal_per_mol": -7.7, "b_at_equilibrium": ">99"}
{"tautomer_a": "COC(O)=CC(O)=CF", "tautomer_b": "COC(=O)CC(=O)CF", "delta_h_a_to_b_kcal_per_mol": -28.4, "delta_g_a_to_b_kcal_per_mol": -29.3, "b_at_equilibrium": ">99"}
{"tautomer_a": "COC(=O)C=C(O)CF", "tautomer_b": "COC(=O)CC(=O)CF", "delta_h_a_to_b_kcal_per_mol": 2.2, "delta_g_a_to_b_kcal_per_mol": 1.2, "b_at_equilibrium": 11}
{"tautomer_a": "COC(=O)CC(O)=CF", "tautomer_b": "COC(=O)CC(=O)CF", "delta_h_a_to_b_kcal_per_mol": -9.5, "delta_g_a_to_b_kcal_per_mol": -10.0, "b_at_equilibrium": ">99"}